Calculated bond strengths (gas phase, 298.15 K, some bonds left out, ±0.02 eV)

COC(C)(O)C=O

bond: radicals formed, bond dissociation enthalpy (eV)
- C-O: C[O] (methoxy radical) + C[C](O)C=O, 3.013
- C-C: CO[C](O)C=O + [CH3] (methyl radical), 3.017
- C-C: CO[C](C)O + [CH]=O (formyl radical), 3.467
- C-O: [CH3] (methyl radical) + CC([O])(O)C=O, 3.520
- C-O: CO[C](C)C=O + [OH] (hydroxyl radical), 3.705
- C-H: COC(C)(O)[C]=O + [H] (hydrogen atom), 3.989
- C-H: [CH2]OC(C)(O)C=O + [H] (hydrogen atom), 4.207
- C-H: [CH2]C(O)(C=O)OC + [H] (hydrogen atom), 4.485
- O-H: COC(C)([O])C=O + [H] (hydrogen atom), 4.500

Cc1nnn(C)n1

- C-H: [CH2]c1nnn(C)n1 + [H] (hydrogen atom), 4.070
- C-H: [CH2]n1nnc(C)n1 + [H] (hydrogen atom), 4.150
- C-N: CC1=N[N]N=N1 + [CH3] (methyl radical), 4.230
- C-C: [CH3] (methyl radical) + Cn1n[c]nn1, 4.980

CC(=O)OCC(=N)N

- C-O: CC([O])=O + [CH2]C(=N)N, 3.522
- C-C: [CH2]OC(C)=O + N=[C]N, 3.839
- C-H: CC(=O)O[CH]C(=N)N + [H] (hydrogen atom), 3.919
- C-C: [CH3] (methyl radical) + N=C(N)CO[C]=O, 4.142
- N-H: CC(=O)OCC(=[N])N + [H] (hydrogen atom), 4.170
- C-N: CC(=O)OC[C]=N + [NH2] (amino radical), 4.241
- C-O: C[C]=O (acetyl radical) + N=C(N)C[O], 4.261
- C-H: [CH2]C(=O)OCC(=N)N + [H] (hydrogen atom), 4.278
- N-H: CC(=O)OCC([NH])=N + [H] (hydrogen atom), 4.372

CS(=O)C1CCOC1=O

- C-S: C[S]=O + O=C1[CH]CCO1, 2.108
- C-S: [CH3] (methyl radical) + O=[S]C1CCOC1=O, 2.439
- C-H: CS(=O)[C]1CCOC1=O + [H] (hydrogen atom), 4.057
- C-H: CS(=O)C1[CH]COC1=O + [H] (hydrogen atom), 4.246
- C-H: CS(=O)C1C[CH]OC1=O + [H] (hydrogen atom), 4.260
- C-H: [CH2]S(=O)C1CCOC1=O + [H] (hydrogen atom), 4.424

C=CCCCC(C)(C)C

- C-C: [CH2]C=C (allyl radical) + [CH2]CC(C)(C)C, 3.205
- C-H: C=C[CH]CCC(C)(C)C + [H] (hydrogen atom), 3.702
- C-C: [CH2]CCC=C + C[C](C)C (tert-butyl radical), 3.724
- C-C: C=CCCC[C](C)C + [CH3] (methyl radical), 3.772
- C-C: [CH2]CC=C + [CH2]C(C)(C)C, 3.860
- C-H: C=CC[CH]CC(C)(C)C + [H] (hydrogen atom), 4.274
- C-H: C=CCC[CH]C(C)(C)C + [H] (hydrogen atom), 4.306
- C-C: [CH]=C (vinyl radical) + [CH2]CCC(C)(C)C, 4.352
- C-H: [CH2]C(C)(C)CCCC=C + [H] (hydrogen atom), 4.423
- C-H: C=[C]CCCC(C)(C)C + [H] (hydrogen atom), 4.663
- C-H: [CH]=CCCCC(C)(C)C + [H] (hydrogen atom), 4.834

NCC(N)C(=O)OCF

- C-C: [CH2]N + N[CH]C(=O)OCF, 2.754
- C-H: NC[C](N)C(=O)OCF + [H] (hydrogen atom), 3.376
- C-N: NC[CH]C(=O)OCF + [NH2] (amino radical), 3.517
- C-C: N[CH]CN + O=[C]OCF, 3.713
- C-N: [NH2] (amino radical) + [CH2]C(N)C(=O)OCF, 3.789
- C-O: NCC(N)[C]=O + [O]CF, 4.050
- C-H: N[CH]C(N)C(=O)OCF + [H] (hydrogen atom), 4.068
- N-H: [NH]CC(N)C(=O)OCF + [H] (hydrogen atom), 4.370
- N-H: [NH]C(CN)C(=O)OCF + [H] (hydrogen atom), 4.410
- C-H: NCC(N)C(=O)O[CH]F + [H] (hydrogen atom), 4.410
- C-F: [CH2]OC(=O)C(N)CN + [F] (fluorine atom), 4.987